Effects of one substituent, computed (isolated molecules, 298.15 K, ±0.03 eV):

Addition of methanol to the carbonyl group with CO

| substituent | molecule | product | reaction enthalpy (eV) |
| --- | --- | --- | --- |
| carboxy | O=C(O)CC(=O)c1cccc([N+](=O)[O-])c1 | COC(O)(CC(=O)O)c1cccc([N+](=O)[O-])c1 | -0.574 |
| acetamido | CC(=O)NCC(=O)c1cccc([N+](=O)[O-])c1 | COC(O)(CNC(C)=O)c1cccc([N+](=O)[O-])c1 | -0.525 |
| methylthio | CSCC(=O)c1cccc([N+](=O)[O-])c1 | COC(O)(CSC)c1cccc([N+](=O)[O-])c1 | -0.481 |
| methoxycarbonyl | COC(=O)CC(=O)c1cccc([N+](=O)[O-])c1 | COC(=O)CC(O)(OC)c1cccc([N+](=O)[O-])c1 | -0.472 |
| trifluoromethyl | O=C(CC(F)(F)F)c1cccc([N+](=O)[O-])c1 | COC(O)(CC(F)(F)F)c1cccc([N+](=O)[O-])c1 | -0.427 |

Bond dissociation enthalpy

| substituent | molecule | product | bond dissociation enthalpy (eV) |
| --- | --- | --- | --- |
| formyl | NCNC(=O)C(N)C=O | NCNC(=O)[CH]C=O + [NH2] | 3.442 |
| acetyl | CC(=O)C(N)C(=O)NCN | CC(=O)[CH]C(=O)NCN + [NH2] | 3.453 |
| methyl | CC(N)C(=O)NCN | C[CH]C(=O)NCN + [NH2] | 3.568 |
| bromo | NCNC(=O)C(N)Br | NCNC(=O)[CH]Br + [NH2] | 3.634 |
| nitro | NCNC(=O)C(N)[N+](=O)[O-] | NCNC(=O)[CH][N+](=O)[O-] + [NH2] | 3.785 |

Hydration of the carbonyl group with O

| substituent | molecule | product | reaction enthalpy (eV) |
| --- | --- | --- | --- |
| acetoxy | CC(=O)OCC(CC=O)OC(F)(F)F | CC(=O)OCC(CC(O)O)OC(F)(F)F | -0.359 |
| isopropenyl | C=C(C)CC(CC=O)OC(F)(F)F | C=C(C)CC(CC(O)O)OC(F)(F)F | -0.338 |
| 4-methylphenyl | Cc1ccc(CC(CC=O)OC(F)(F)F)cc1 | Cc1ccc(CC(CC(O)O)OC(F)(F)F)cc1 | -0.332 |
| ethyl | CCCC(CC=O)OC(F)(F)F | CCCC(CC(O)O)OC(F)(F)F | -0.318 |
| hydroxymethyl | O=CCC(CCO)OC(F)(F)F | OCCC(CC(O)O)OC(F)(F)F | -0.295 |